Computed conformers (gas phase, atoms numbered as in the SMILES, hydrogens last, ±0.4 kJ/mol):

C=Cn1nnc(S(=O)(=O)Nc2cncs2)c1O

conformer	shape	ΔE (kJ/mol)
1	C1-C2-N3-N4 -180°; N5-C6-S7-O8 -52°; C6-S7-N10-C11 54°; S7-N10-C11-C12 85°; C6-C16-O17-H24 2°; hydrogen bond O17-H···O9 1.89 Å	0.00
2	C1-C2-N3-N4 -1°; N5-C6-S7-O8 -52°; C6-S7-N10-C11 54°; S7-N10-C11-C12 85°; C6-C16-O17-H24 2°; hydrogen bond O17-H···O9 1.92 Å	0.13
3	C1-C2-N3-N4 180°; N5-C6-S7-O8 -175°; C6-S7-N10-C11 -53°; S7-N10-C11-C12 91°; C6-C16-O17-H24 -2°; hydrogen bond O17-H···O8 1.89 Å	0.99
4	C1-C2-N3-N4 1°; N5-C6-S7-O8 175°; C6-S7-N10-C11 53°; S7-N10-C11-C12 -91°; C6-C16-O17-H24 2°; hydrogen bond O17-H···O8 1.92 Å	1.08

OC1=CC1

conformer	shape	ΔE (kJ/mol)
1	H5-O1-C2-C3 180°	0.00
2	H5-O1-C2-C3 0°	0.29

O=C(/C=C/O)CC(F)(F)F

conformer	shape	ΔE (kJ/mol)
1	O1-C2-C3-C4 2°; C3-C4-O5-H13 -1°; O1-C2-C6-C7 -113°; C2-C6-C7-F8 53°	0.00
2	O1-C2-C3-C4 -180°; C3-C4-O5-H13 0°; O1-C2-C6-C7 94°; C2-C6-C7-F8 -176°	1.89
3	O1-C2-C3-C4 -1°; C3-C4-O5-H13 180°; O1-C2-C6-C7 109°; C2-C6-C7-F8 -174°	2.77
4	O1-C2-C3-C4 -180°; C3-C4-O5-H13 0°; O1-C2-C6-C7 0°; C2-C6-C7-F8 -180°	4.31
5	O1-C2-C3-C4 1°; C3-C4-O5-H13 -180°; O1-C2-C6-C7 1°; C2-C6-C7-F8 61°	4.75

O=C(/C=C\O)CC(F)(F)F

conformer	shape	ΔE (kJ/mol)
1	O1-C2-C3-C4 -1°; C3-C4-O5-H13 0°; O1-C2-C6-C7 109°; C2-C6-C7-F8 -54°; hydrogen bond O5-H···O1 1.70 Å	0.00
2	O1-C2-C3-C4 0°; C3-C4-O5-H13 0°; O1-C2-C6-C7 39°; C2-C6-C7-F8 53°; hydrogen bond O5-H···O1 1.69 Å	4.69

OCCNc1nocc1CO

conformer	shape	ΔE (kJ/mol)
1	H12-O1-C2-C3 54°; O1-C2-C3-N4 -94°; C2-C3-N4-C5 70°; C3-N4-C5-N6 -15°; C8-C9-C10-O11 128°; hydrogen bond O1-H···N6 1.95 Å	0.00
2	H12-O1-C2-C3 -174°; O1-C2-C3-N4 62°; C2-C3-N4-C5 72°; C3-N4-C5-N6 13°; C8-C9-C10-O11 -128°	2.09
3	H12-O1-C2-C3 53°; O1-C2-C3-N4 -94°; C2-C3-N4-C5 70°; C3-N4-C5-N6 -15°; C8-C9-C10-O11 132°; hydrogen bond O1-H···N6 1.95 Å; hydrogen bond N4-H···O11 2.28 Å	3.59
4	H12-O1-C2-C3 -76°; O1-C2-C3-N4 55°; C2-C3-N4-C5 66°; C3-N4-C5-N6 36°; C8-C9-C10-O11 -123°; hydrogen bond O1-H···O11 2.29 Å	5.24
5	H12-O1-C2-C3 -74°; O1-C2-C3-N4 178°; C2-C3-N4-C5 -72°; C3-N4-C5-N6 -11°; C8-C9-C10-O11 128°	7.96

N#CC[C@@H](Cl)CC[C@@H]1CO1

conformer	shape	ΔE (kJ/mol)
1	C2-C3-C4-Cl5 176°; C3-C4-C6-C7 174°; C4-C6-C7-C8 -67°; C6-C7-C8-C9 147°	0.00
2	C2-C3-C4-Cl5 -68°; C3-C4-C6-C7 171°; C4-C6-C7-C8 -70°; C6-C7-C8-C9 143°	2.35
3	C2-C3-C4-Cl5 -67°; C3-C4-C6-C7 176°; C4-C6-C7-C8 -173°; C6-C7-C8-C9 142°	4.07
4	C2-C3-C4-Cl5 -72°; C3-C4-C6-C7 51°; C4-C6-C7-C8 61°; C6-C7-C8-C9 20°	4.08
5	C2-C3-C4-Cl5 -179°; C3-C4-C6-C7 -55°; C4-C6-C7-C8 -176°; C6-C7-C8-C9 141°	4.51